Calculated acidities of COC1CC(C(C)=O)C(=O)O1 (isolated molecules, 298.15 K, ±0.5 kcal/mol)

ion formed: atom; deprotonation enthalpy (kcal/mol)
COC1C[C-](C(C)=O)C(=O)O1: C; 338.1
[CH2-]C(=O)C1CC(OC)OC1=O: C; 356.1